## Computed conformers (gas phase, atoms numbered as in the SMILES, hydrogens last, machine-learned potential, ±0.1 kcal/mol)

### Cc1ccc([C@H]2N[C@H]2[S@](C)=O)cc1

conformer,shape,relative energy (kcal/mol)
1,C4-C5-C6-N7 -150°; N7-C8-S9-C10 -79°,0.00
2,C4-C5-C6-N7 -133°; N7-C8-S9-C10 -86°,0.87
3,C4-C5-C6-N7 -133°; N7-C8-S9-C10 -86°,0.88
4,C4-C5-C6-N7 -135°; N7-C8-S9-C10 -86°,0.89
5,C4-C5-C6-N7 -3°; N7-C8-S9-C10 132°; hydrogen bond N7-H···O11 2.21 Å,1.27

### Cc1ccc([C@H]2N[C@H]2[S@@](C)=O)cc1

conformer,shape,relative energy (kcal/mol)
1,C4-C5-C6-N7 -2°; N7-C8-S9-C10 149°,0.00
2,C4-C5-C6-N7 -1°; N7-C8-S9-C10 149°,0.01
3,C4-C5-C6-N7 41°; N7-C8-S9-C10 -98°; hydrogen bond N7-H···O11 2.13 Å,0.16
4,C4-C5-C6-N7 -141°; N7-C8-S9-C10 -98°; hydrogen bond N7-H···O11 2.14 Å,0.19
5,C4-C5-C6-N7 43°; N7-C8-S9-C10 30°,2.54

### Cc1ccc([C@H]2N[C@@H]2[S@](C)=O)cc1

conformer,shape,relative energy (kcal/mol)
1,C4-C5-C6-N7 -14°; N7-C8-S9-C10 85°; hydrogen bond N7-H···O11 2.22 Å,0.00
2,C4-C5-C6-N7 -13°; N7-C8-S9-C10 84°; hydrogen bond N7-H···O11 2.23 Å,0.00
3,C4-C5-C6-N7 -15°; N7-C8-S9-C10 -163°,3.82

### Cc1ccc([C@H]2N[C@@H]2[S@@](C)=O)cc1

conformer,shape,relative energy (kcal/mol)
1,C4-C5-C6-N7 168°; N7-C8-S9-C10 -145°,0.00
2,C4-C5-C6-N7 175°; N7-C8-S9-C10 86°,3.06
3,C4-C5-C6-N7 -39°; N7-C8-S9-C10 74°,3.18
4,C4-C5-C6-N7 60°; N7-C8-S9-C10 77°,3.70

### O=[N+]([O-])C/C=C\B(O)O

conformer,shape,relative energy (kcal/mol)
1,O1-N2-C4-C5 -80°; N2-C4-C5-C6 97°; C5-C6-B7-O8 -37°; C6-B7-O8-H14 -6°; C6-B7-O9-H15 179°; hydrogen bond O8-H···O1 1.89 Å,0.00
2,O1-N2-C4-C5 37°; N2-C4-C5-C6 -172°; C5-C6-B7-O8 177°; C6-B7-O8-H14 -1°; C6-B7-O9-H15 180°,3.10
3,O1-N2-C4-C5 -56°; N2-C4-C5-C6 -132°; C5-C6-B7-O8 175°; C6-B7-O8-H14 -180°; C6-B7-O9-H15 178°,5.05
4,O1-N2-C4-C5 10°; N2-C4-C5-C6 -129°; C5-C6-B7-O8 -5°; C6-B7-O8-H14 179°; C6-B7-O9-H15 -180°,5.28

### O=C(NCc1cn[nH]c1)Nc1cccc2cnc3nc[nH]c3c12

conformer,shape,relative energy (kcal/mol)
1,O1-C2-N3-C4 17°; C2-N3-C4-C5 64°; N3-C4-C5-C6 -109°; O1-C2-N10-C11 -146°; C2-N10-C11-C12 -113°; hydrogen bond N21-H···O1 2.08 Å,0.00
2,O1-C2-N3-C4 30°; C2-N3-C4-C5 82°; N3-C4-C5-C6 70°; O1-C2-N10-C11 -137°; C2-N10-C11-C12 -112°; hydrogen bond N21-H···O1 1.94 Å,0.43
3,O1-C2-N3-C4 12°; C2-N3-C4-C5 128°; N3-C4-C5-C6 -62°; O1-C2-N10-C11 -143°; C2-N10-C11-C12 -115°; hydrogen bond N21-H···O1 2.00 Å,3.29
4,O1-C2-N3-C4 -18°; C2-N3-C4-C5 -64°; N3-C4-C5-C6 -81°; O1-C2-N10-C11 -6°; C2-N10-C11-C12 -106°,4.53
5,O1-C2-N3-C4 155°; C2-N3-C4-C5 79°; N3-C4-C5-C6 44°; O1-C2-N10-C11 -11°; C2-N10-C11-C12 -35°,5.54